**Bonds broken and formed (calculated, gas phase, 298.15 K, bond dissociation enthalpies in kcal/mol, from a machine-learned potential, ±0.5 kcal/mol)**

COC=CN(C)CCl + hydrogen ([H][H]) → chloromethane (CCl) + CNC=COC: ΔH -8.2 kcal/mol
  broken: C-N in COC=CN(C)CCl 66.6, H-H in hydrogen ([H][H]) 104.1
  formed: C-H in chloromethane (CCl) 99.1, N-H in CNC=COC 79.8